**Calculated reaction energies (isolated molecules, 298.15 K, ±3 kJ/mol)**

reaction	type	heat of reaction (kJ/mol)
COC(CO)CCC(=O)O + chlorine, ClCl ⇌ COC(Cl)(CO)CCC(=O)O + hydrogen chloride, Cl	chlorination of a saturated carbon	-140.8
C=COC(C#N)C=CN(C)C + methane, C ⇌ C=COCC#N + CC=CN(C)C	exchange of groups with methane	30.5
OCc1cc(Cl)nc(CO)c1 + chlorine, ClCl ⇌ OCc1cc(Cl)nc(C(O)Cl)c1 + hydrogen chloride, Cl	chlorination of a saturated carbon	-138.9